Molecules relaxed and distorted, computed positions (Å). Atoms in the order of the SMILES, hydrogens last

## C=C/C=C(\C(C)=O)C(=O)c1ccc(Cl)cc1

Relaxed:
27
positions
C 1.450 3.337 -1.560
C 0.993 2.905 -0.375
C 0.802 1.489 -0.133
C 0.360 0.892 0.997
C -0.015 1.653 2.236
C -1.060 1.048 3.135
O 0.482 2.733 2.487
C 0.334 -0.596 1.076
O 0.632 -1.150 2.122
C -0.030 -1.410 -0.121
C -0.912 -0.952 -1.099
C -1.281 -1.773 -2.158
C -0.745 -3.051 -2.238
Cl -1.188 -4.073 -3.558
C 0.137 -3.527 -1.274
C 0.480 -2.707 -0.212
H 1.695 2.641 -2.352
H 1.595 4.388 -1.758
H 0.771 3.599 0.420
H 1.043 0.845 -0.973
H -0.602 0.270 3.742
H -1.857 0.582 2.556
H -1.461 1.828 3.775
H -1.330 0.043 -1.029
H -1.975 -1.433 -2.911
H 0.538 -4.526 -1.360
H 1.146 -3.058 0.564

0.652 eV higher:
27
positions
C 1.456 3.303 -1.581
C 1.053 2.920 -0.445
C 0.777 1.468 -0.128
C 0.352 0.888 0.991
C -0.030 1.645 2.248
C -1.078 1.038 3.110
O 0.479 2.724 2.491
C 0.358 -0.608 1.062
O 0.619 -1.173 2.100
C -0.025 -1.427 -0.135
C -0.884 -0.951 -1.092
C -1.293 -1.765 -2.162
C -0.762 -3.063 -2.238
Cl -1.194 -4.069 -3.554
C 0.153 -3.528 -1.258
C 0.462 -2.719 -0.227
H 1.719 2.641 -2.353
H 1.599 4.397 -1.769
H 0.785 3.608 0.419
H 1.059 0.856 -0.962
H -0.609 0.272 3.717
H -1.816 0.572 2.578
H -1.507 1.823 3.793
H -1.331 0.051 -1.038
H -1.997 -1.445 -2.930
H 0.561 -4.538 -1.324
H 1.149 -3.054 0.594

## CC(=O)C[C@@H]1C=C[C@H](OC(C)=O)C=C1

0.368 eV higher:
28
positions
C 2.055 2.139 3.297
C 2.277 0.971 2.372
O 3.381 0.656 1.988
C 1.037 0.203 1.964
C 1.258 -0.772 0.803
C 1.487 -0.094 -0.462
C 0.838 -0.103 -1.567
C -0.379 -0.955 -1.686
O -1.483 -0.045 -1.975
C -2.556 -0.599 -2.566
C -3.629 0.423 -2.793
O -2.635 -1.766 -2.858
C -0.681 -1.738 -0.450
C 0.060 -1.657 0.655
H 1.498 2.914 2.768
H 3.009 2.538 3.630
H 1.453 1.838 4.153
H 0.237 0.907 1.721
H 0.701 -0.342 2.852
H 2.126 -1.383 1.068
H 2.463 0.590 -0.444
H 1.114 0.466 -2.445
H -0.304 -1.627 -2.542
H -3.219 1.292 -3.302
H -4.429 -0.019 -3.377
H -4.015 0.755 -1.831
H -1.538 -2.396 -0.496
H -0.210 -2.255 1.518

Relaxed:
28
positions
C 2.055 2.139 3.297
C 2.277 0.971 2.372
O 3.381 0.656 1.988
C 1.037 0.203 1.964
C 1.258 -0.772 0.803
C 1.576 -0.031 -0.460
C 0.838 -0.103 -1.567
C -0.379 -0.955 -1.686
O -1.483 -0.045 -1.975
C -2.556 -0.599 -2.566
C -3.629 0.423 -2.793
O -2.635 -1.766 -2.858
C -0.681 -1.738 -0.450
C 0.060 -1.657 0.655
H 1.498 2.914 2.768
H 3.009 2.538 3.630
H 1.453 1.838 4.153
H 0.237 0.907 1.721
H 0.701 -0.342 2.852
H 2.126 -1.383 1.068
H 2.463 0.590 -0.444
H 1.114 0.466 -2.445
H -0.304 -1.627 -2.542
H -3.219 1.292 -3.302
H -4.429 -0.019 -3.377
H -4.015 0.755 -1.831
H -1.538 -2.396 -0.496
H -0.210 -2.255 1.518

## SC1=C[C@H](Cl)C1

Relaxed:
11
positions
S -1.113 2.199 -0.778
C -0.518 0.675 -0.193
C -1.104 -0.370 0.418
C 0.140 -1.203 0.353
Cl 0.817 -1.729 1.924
C 0.844 0.024 -0.293
H 0.092 2.739 -0.985
H -2.097 -0.578 0.785
H 0.101 -2.090 -0.272
H 1.609 0.464 0.342
H 1.228 -0.132 -1.300

3.241 eV higher:
11
positions
S -1.094 2.115 -0.868
C -0.531 0.613 -0.032
C -1.242 -0.307 0.410
C 0.071 -1.196 0.542
Cl 0.953 -1.794 1.783
C 0.871 0.185 -0.249
H 0.204 2.809 -1.017
H -2.159 -0.495 0.718
H 0.104 -2.108 -0.174
H 1.543 0.465 0.402
H 1.382 -0.044 -1.461

## C=C/C=C(/C(=O)CO)[S@](C)=O

Relaxed:
21
positions
C 1.278 -0.864 3.079
C 1.272 -0.121 1.961
C 0.135 -0.183 1.065
C -0.064 0.443 -0.116
C -1.309 0.251 -0.882
O -1.459 0.778 -1.974
C -2.439 -0.604 -0.331
O -3.495 -0.660 -1.242
S 1.037 1.669 -0.846
C 1.638 0.624 -2.183
O 2.193 1.879 0.055
H 0.449 -1.514 3.326
H 2.110 -0.836 3.765
H 2.093 0.530 1.708
H -0.666 -0.835 1.404
H -2.061 -1.609 -0.127
H -2.769 -0.173 0.620
H -3.233 -0.099 -1.983
H 2.356 1.229 -2.731
H 2.130 -0.242 -1.744
H 0.807 0.343 -2.823

1.058 eV higher:
21
positions
C 1.309 -0.823 3.062
C 1.244 -0.138 2.001
C 0.195 -0.189 1.079
C -0.085 0.471 -0.097
C -1.364 0.312 -0.877
O -1.467 0.767 -1.954
C -2.360 -0.639 -0.385
O -3.489 -0.694 -1.200
S 1.008 1.645 -0.874
C 1.631 0.607 -2.231
O 2.232 1.853 0.091
H 0.478 -1.471 3.346
H 2.145 -0.853 3.748
H 2.032 0.530 1.719
H -0.669 -0.853 1.401
H -2.063 -1.610 -0.139
H -2.802 -0.167 0.547
H -3.202 -0.187 -1.990
H 2.364 1.173 -2.832
H 2.034 -0.281 -1.815
H 0.764 0.323 -2.812

## N[C@H](C(=O)NCS)c1ccccc1

0.180 eV higher:
25
positions
N -1.687 1.091 1.304
C -1.291 -0.161 0.667
C -0.151 -0.826 1.438
O 0.099 -2.013 1.307
N 0.565 0.002 2.235
C 1.797 -0.457 2.813
S 3.184 -0.568 1.639
C -0.805 0.077 -0.748
C -0.820 -0.979 -1.658
C -0.346 -0.800 -2.951
C 0.149 0.439 -3.348
C 0.172 1.492 -2.443
C -0.299 1.312 -1.144
H -2.320 1.598 0.699
H -2.181 0.900 2.165
H -2.087 -0.909 0.630
H 0.372 0.986 2.145
H 1.634 -1.437 3.248
H 2.113 0.235 3.588
H 2.697 -1.500 0.998
H -1.193 -1.945 -1.343
H -0.363 -1.625 -3.648
H 0.515 0.580 -4.354
H 0.560 2.456 -2.742
H -0.268 2.131 -0.440

Relaxed:
25
positions
N -1.687 1.091 1.304
C -1.291 -0.161 0.667
C -0.151 -0.826 1.438
O 0.099 -2.013 1.307
N 0.565 0.002 2.235
C 1.797 -0.457 2.813
S 3.184 -0.568 1.639
C -0.805 0.077 -0.748
C -0.820 -0.979 -1.658
C -0.346 -0.800 -2.951
C 0.149 0.439 -3.348
C 0.172 1.492 -2.443
C -0.299 1.312 -1.144
H -2.320 1.598 0.699
H -2.181 0.900 2.165
H -2.087 -0.909 0.630
H 0.372 0.986 2.145
H 1.634 -1.437 3.248
H 2.113 0.235 3.588
H 2.654 -1.581 0.942
H -1.193 -1.945 -1.343
H -0.363 -1.625 -3.648
H 0.515 0.580 -4.354
H 0.560 2.456 -2.742
H -0.268 2.131 -0.440

## CC(=O)C1=C[C@H]1F

1.788 eV higher:
12
positions
C 0.270 0.691 1.707
C 0.729 0.502 0.420
O 2.049 1.040 0.139
C 0.183 -0.098 -0.689
C 0.194 -0.771 -1.810
C -1.107 -0.622 -1.153
F -1.641 -1.726 -0.506
H 0.936 1.152 2.429
H -0.640 1.282 1.603
H -0.031 -0.303 2.041
H 0.753 -1.226 -2.608
H -1.917 -0.010 -1.526

Relaxed:
12
positions
C 0.270 0.691 1.707
C 0.950 0.592 0.374
O 2.049 1.040 0.139
C 0.183 -0.098 -0.689
C 0.194 -0.771 -1.810
C -1.107 -0.622 -1.153
F -1.641 -1.726 -0.506
H 0.936 1.152 2.429
H -0.640 1.282 1.603
H -0.031 -0.303 2.041
H 0.753 -1.226 -2.608
H -1.917 -0.010 -1.526

## O=C[C@H](O)[C@H](O)Cl

Relaxed:
12
positions
O -0.047 2.106 -1.088
C 0.066 0.908 -1.163
C -0.701 0.005 -0.214
O -1.438 0.765 0.693
C 0.265 -0.898 0.543
O 1.297 -0.122 1.026
Cl 0.875 -2.177 -0.586
H 0.712 0.426 -1.907
H -1.363 -0.635 -0.807
H -1.210 1.687 0.514
H -0.265 -1.436 1.325
H 1.808 -0.626 1.663

0.890 eV higher:
12
positions
O -0.064 2.080 -1.030
C 0.066 0.911 -1.179
C -0.759 0.045 -0.138
O -1.499 0.832 0.726
C 0.174 -0.933 0.526
O 1.270 -0.034 0.945
Cl 0.885 -2.190 -0.593
H 0.728 0.459 -1.904
H -1.379 -0.646 -0.849
H -1.166 1.730 0.420
H -0.314 -1.420 1.257
H 1.816 -0.576 1.650

## CC(=O)N[C@H](N[C@@H]1CO1)C(=O)O

Relaxed:
22
positions
C 1.785 -2.545 1.757
C 0.905 -1.398 1.342
O -0.030 -1.005 2.020
N 1.193 -0.825 0.142
C 0.511 0.370 -0.248
N -0.867 0.106 -0.672
C -1.790 1.017 -0.089
C -2.913 1.470 -0.900
O -1.755 2.307 -0.714
C 1.301 1.010 -1.395
O 2.404 0.635 -1.695
O 0.701 2.017 -2.013
H 1.160 -3.416 1.939
H 2.271 -2.283 2.696
H 2.541 -2.791 1.015
H 2.056 -1.014 -0.346
H 0.501 1.079 0.591
H -1.109 -0.844 -0.426
H -1.833 1.071 0.995
H -3.017 1.061 -1.894
H -3.806 1.843 -0.419
H -0.212 2.138 -1.685

1.150 eV higher:
22
positions
C 1.785 -2.545 1.757
C 0.905 -1.398 1.342
O -0.030 -1.005 2.020
N 1.193 -0.825 0.142
C 0.511 0.370 -0.248
N -0.867 0.106 -0.672
C -1.790 1.017 -0.089
C -2.913 1.470 -0.900
O -1.755 2.307 -0.714
C 1.301 1.010 -1.395
O 2.404 0.635 -1.695
O 0.701 2.017 -2.013
H 1.160 -3.416 1.939
H 2.271 -2.283 2.696
H 2.541 -2.791 1.015
H 2.315 -1.072 -0.492
H 0.501 1.079 0.591
H -1.109 -0.844 -0.426
H -1.833 1.071 0.995
H -3.017 1.061 -1.894
H -3.806 1.843 -0.419
H -0.212 2.138 -1.685